## Conformers, calculated (gas phase, atoms numbered as in the SMILES, hydrogens last, ±0.004 eV)

### CSNC(=O)N[Si](C)(C)C

{"conformer": "1", "shape": "C1-S2-N3-C4 -82°; S2-N3-C4-O5 172°; N3-C4-N6-Si7 -177°; C4-N6-Si7-C8 180°", "delta_e_ev": 0.000}
{"conformer": "2", "shape": "C1-S2-N3-C4 -71°; S2-N3-C4-O5 0°; N3-C4-N6-Si7 180°; C4-N6-Si7-C8 -61°", "delta_e_ev": 0.157}
{"conformer": "3", "shape": "C1-S2-N3-C4 -68°; S2-N3-C4-O5 1°; N3-C4-N6-Si7 27°; C4-N6-Si7-C8 -69°", "delta_e_ev": 0.244}

### c1ccc(Oc2conn2)c(/N=N/[C@H]2C[C@H]3CC[C@H]3CN2)c1

{"conformer": "1", "shape": "C3-C4-O5-C6 128°; C4-O5-C6-C7 150°; C4-C11-N12-N13 159°; N12-N13-C14-C15 92°", "delta_e_ev": 0.000}
{"conformer": "2", "shape": "C3-C4-O5-C6 117°; C4-O5-C6-C7 -16°; C4-C11-N12-N13 152°; N12-N13-C14-C15 93°; N13 on C14 equatorial; C17 on C16 axial; C18 on C19 axial", "delta_e_ev": 0.062}
{"conformer": "3", "shape": "C3-C4-O5-C6 -115°; C4-O5-C6-C7 -2°; C4-C11-N12-N13 50°; N12-N13-C14-C15 110°; N13 on C14 axial; C17 on C16 axial; C18 on C19 axial", "delta_e_ev": 0.063}
{"conformer": "4", "shape": "C3-C4-O5-C6 -126°; C4-O5-C6-C7 -154°; C4-C11-N12-N13 172°; N12-N13-C14-C15 94°; N13 on C14 equatorial; C17 on C16 axial; C18 on C19 axial", "delta_e_ev": 0.093}
{"conformer": "5", "shape": "C3-C4-O5-C6 116°; C4-O5-C6-C7 -3°; C4-C11-N12-N13 -53°; N12-N13-C14-C15 -100°; N13 on C14 equatorial; C17 on C16 axial; C18 on C19 axial", "delta_e_ev": 0.113}

### c1ccc(Oc2conn2)c(/N=N/[C@H]2C[C@H]3CC[C@@H]3CN2)c1

{"conformer": "1", "shape": "C3-C4-O5-C6 -125°; C4-O5-C6-C7 37°; C4-C11-N12-N13 -158°; N12-N13-C14-C15 -103°; N13 on C14 equatorial; C17 on C16 equatorial; C18 on C19 equatorial", "delta_e_ev": 0.000}
{"conformer": "2", "shape": "C3-C4-O5-C6 -136°; C4-O5-C6-C7 -149°; C4-C11-N12-N13 -158°; N12-N13-C14-C15 126°; N13 on C14 equatorial; C17 on C16 equatorial; C18 on C19 equatorial", "delta_e_ev": 0.041}
{"conformer": "3", "shape": "C3-C4-O5-C6 -130°; C4-O5-C6-C7 -153°; C4-C11-N12-N13 -171°; N12-N13-C14-C15 88°; N13 on C14 equatorial; C17 on C16 equatorial; C18 on C19 equatorial", "delta_e_ev": 0.061}
{"conformer": "4", "shape": "C3-C4-O5-C6 120°; C4-O5-C6-C7 -16°; C4-C11-N12-N13 151°; N12-N13-C14-C15 61°; N13 on C14 equatorial; C17 on C16 equatorial; C18 on C19 equatorial", "delta_e_ev": 0.070}

### N=C(C[N+](=O)[O-])C(=O)O

{"conformer": "1", "shape": "N1-C2-C3-N4 119°; C2-C3-N4-O5 -13°; N1-C2-C7-O8 -9°; C2-C7-O9-H13 179°", "delta_e_ev": 0.000}
{"conformer": "2", "shape": "N1-C2-C3-N4 117°; C2-C3-N4-O5 -9°; N1-C2-C7-O8 166°; C2-C7-O9-H13 179°", "delta_e_ev": 0.011}
{"conformer": "3", "shape": "N1-C2-C3-N4 115°; C2-C3-N4-O5 -20°; N1-C2-C7-O8 174°; C2-C7-O9-H13 1°; hydrogen bond O9-H···N1 2.05 Å", "delta_e_ev": 0.052}

### O=S(=O)(NCCO)[C@H]1SC[C@H](F)[C@H]1F

{"conformer": "1", "shape": "O1-S2-N4-C5 43°; S2-N4-C5-C6 -165°; N4-C5-C6-O7 -61°; C5-C6-O7-H20 171°; O1-S2-C8-S9 63°", "delta_e_ev": 0.000}
{"conformer": "2", "shape": "O1-S2-N4-C5 -29°; S2-N4-C5-C6 154°; N4-C5-C6-O7 59°; C5-C6-O7-H20 74°; O1-S2-C8-S9 59°", "delta_e_ev": 0.008}
{"conformer": "3", "shape": "O1-S2-N4-C5 -160°; S2-N4-C5-C6 96°; N4-C5-C6-O7 -77°; C5-C6-O7-H20 34°; O1-S2-C8-S9 -171°; hydrogen bond O7-H···O3 2.04 Å", "delta_e_ev": 0.010}
{"conformer": "4", "shape": "O1-S2-N4-C5 22°; S2-N4-C5-C6 -137°; N4-C5-C6-O7 -57°; C5-C6-O7-H20 -76°; O1-S2-C8-S9 -170°", "delta_e_ev": 0.040}
{"conformer": "5", "shape": "O1-S2-N4-C5 42°; S2-N4-C5-C6 58°; N4-C5-C6-O7 48°; C5-C6-O7-H20 -88°; O1-S2-C8-S9 168°; hydrogen bond O7-H···O3 2.28 Å", "delta_e_ev": 0.043}

### O=S(=O)(NCCO)[C@H]1SC[C@H](F)[C@@H]1F

{"conformer": "1", "shape": "O1-S2-N4-C5 -165°; S2-N4-C5-C6 -103°; N4-C5-C6-O7 67°; C5-C6-O7-H20 -166°; O1-S2-C8-S9 -67°", "delta_e_ev": 0.000}
{"conformer": "2", "shape": "O1-S2-N4-C5 -136°; S2-N4-C5-C6 85°; N4-C5-C6-O7 59°; C5-C6-O7-H20 -165°; O1-S2-C8-S9 -63°", "delta_e_ev": 0.020}
{"conformer": "3", "shape": "O1-S2-N4-C5 -143°; S2-N4-C5-C6 89°; N4-C5-C6-O7 58°; C5-C6-O7-H20 -167°; O1-S2-C8-S9 -177°", "delta_e_ev": 0.025}
{"conformer": "4", "shape": "O1-S2-N4-C5 140°; S2-N4-C5-C6 179°; N4-C5-C6-O7 56°; C5-C6-O7-H20 76°; O1-S2-C8-S9 164°", "delta_e_ev": 0.033}
{"conformer": "5", "shape": "O1-S2-N4-C5 147°; S2-N4-C5-C6 -84°; N4-C5-C6-O7 81°; C5-C6-O7-H20 -37°; O1-S2-C8-S9 164°; hydrogen bond O7-H···O3 1.98 Å", "delta_e_ev": 0.051}